Enthalpies of homolysis, calculated (gas phase, 298.15 K, ±0.02 eV):

CP(C)c1nc[nH]n1:

bond: radicals formed | enthalpy of homolysis (eV)
- C-P: [CH3] (methyl radical) + C[P]c1nc[nH]n1 | 3.107
- C-P: C[P]C + [c]1nc[nH]n1 | 4.007
- C-H: [CH2]P(C)c1nc[nH]n1 + [H] (hydrogen atom) | 4.264
- C-H: CP(C)c1n[c][nH]n1 + [H] (hydrogen atom) | 5.112
- N-H: CP(C)C1=N[N]C=N1 + [H] (hydrogen atom) | 4.369

C1CCC2SCSC2C1:

- C-H: [CH]1CCC2SCSC2C1 + [H] (hydrogen atom) | 4.300
- C-H: [CH]1CCCC2SCSC12 + [H] (hydrogen atom) | 4.232
- C-H: C1CCC2SCS[C]2C1 + [H] (hydrogen atom) | 3.934
- C-H: [CH]1SC2CCCCC2S1 + [H] (hydrogen atom) | 3.750

C#Cc1cccc2ccc(CO)cc12:

- C-C: [C]#C + OCc1ccc2ccc[c]c2c1 | 6.100
- C-C: C#Cc1cccc2cc[c]cc12 + [CH2]O | 4.327
- C-O: C#Cc1cccc2ccc([CH2])cc12 + [OH] (hydroxyl radical) | 3.494
- C-H: [C]#Cc1cccc2ccc(CO)cc12 + [H] (hydrogen atom) | 5.586
- C-H: C#Cc1[c]ccc2ccc(CO)cc12 + [H] (hydrogen atom) | 4.942
- C-H: C#Cc1c[c]cc2ccc(CO)cc12 + [H] (hydrogen atom) | 4.904
- C-H: C#Cc1cc[c]c2ccc(CO)cc12 + [H] (hydrogen atom) | 4.913
- C-H: C#Cc1cccc2[c]cc(CO)cc12 + [H] (hydrogen atom) | 4.904
- C-H: C#Cc1cccc2c[c]c(CO)cc12 + [H] (hydrogen atom) | 4.926
- C-H: C#Cc1cccc2ccc([CH]O)cc12 + [H] (hydrogen atom) | 3.567
- O-H: C#Cc1cccc2ccc(C[O])cc12 + [H] (hydrogen atom) | 4.572
- C-H: C#Cc1cccc2ccc(CO)[c]c12 + [H] (hydrogen atom) | 4.935

NC(CO)C(=O)NCO:

- C-N: [NH2] (amino radical) + O=C([CH]CO)NCO | 3.749
- C-C: N[CH]C(=O)NCO + [CH2]O | 3.298
- C-O: [CH2]C(N)C(=O)NCO + [OH] (hydroxyl radical) | 4.225
- C-C: N[CH]CO + O=[C]NCO | 3.723
- C-N: NC([C]=O)CO + [NH]CO | 4.357
- C-N: [NH]C(=O)C(N)CO + [CH2]O | 4.373
- C-O: [CH2]NC(=O)C(N)CO + [OH] (hydroxyl radical) | 3.983
- N-H: [NH]C(CO)C(=O)NCO + [H] (hydrogen atom) | 4.444
- C-H: N[C](CO)C(=O)NCO + [H] (hydrogen atom) | 3.735
- C-H: NC([CH]O)C(=O)NCO + [H] (hydrogen atom) | 4.177
- O-H: NC(C[O])C(=O)NCO + [H] (hydrogen atom) | 4.634
- N-H: NC(CO)C(=O)[N]CO + [H] (hydrogen atom) | 4.882
- C-H: NC(CO)C(=O)N[CH]O + [H] (hydrogen atom) | 3.981
- O-H: NC(CO)C(=O)NC[O] + [H] (hydrogen atom) | 4.653